Deprotonation enthalpies of C=CC(C#N)NC=Cc1ccc([N+](=O)[O-])cc1 (computed, isolated molecules, 298.15 K, from a machine-learned potential, ±0.6 kcal/mol)

{"ion_formed": "C=CC(C#N)[N-]C=Cc1ccc([N+](=O)[O-])cc1", "atom": "N", "deprotonation_enthalpy_kcal_per_mol": 329.8}
{"ion_formed": "C=C[C-](C#N)NC=Cc1ccc([N+](=O)[O-])cc1", "atom": "C", "deprotonation_enthalpy_kcal_per_mol": 334.7}